Heats of reaction (computed, gas phase, 298.15 K, from a machine-learned potential, ±0.9 kcal/mol):

| reaction | reaction enthalpy (kcal/mol) |
| --- | --- |
| C#Cc1ccc2ccc(C(=O)OC)nc2c1 + O[N+](=O)[O-] (nitric acid) → C#Cc1cc([N+](=O)[O-])c2ccc(C(=O)OC)nc2c1 + O (water) | -25.3 |
| C#Cc1ccc2ccc(C(=O)OC)nc2c1 + ClCl (chlorine) → C#Cc1ccc2ccc(C(=O)OCCl)nc2c1 + Cl (hydrogen chloride) | -27.9 |
| C#Cc1ccc2ccc(C(=O)OC)nc2c1 + C (methane) → C#Cc1ccc2ccc(C)nc2c1 + COC=O (methyl formate) | 5.1 |
| C#Cc1ccc2ccc(C(=O)OC)nc2c1 + [H][H] (hydrogen) → C=Cc1ccc2ccc(C(=O)OC)nc2c1 | -41.7 |
| C#Cc1ccc2ccc(C(=O)OC)nc2c1 + O (water) → C#Cc1ccc2ccc(C(=O)O)nc2c1 + CO (methanol) | 1.6 |
| C#Cc1ccc2ccc(C(=O)OC)nc2c1 + ClCl (chlorine) → C#Cc1ccc2ccc(C(=O)OC)nc2c1Cl + Cl (hydrogen chloride) | -26.3 |
| C#Cc1ccc2ccc(C(=O)OC)nc2c1 + C (methane) → C#C (acetylene) + COC(=O)c1ccc2ccc(C)cc2n1 | 7.1 |
| C#Cc1ccc2ccc(C(=O)OC)nc2c1 + ClCl (chlorine) → C#Cc1cc2nc(C(=O)OC)ccc2cc1Cl + Cl (hydrogen chloride) | -27.7 |
| C#Cc1ccc2ccc(C(C)C)cc2n1 + ClCl (chlorine) → C#Cc1ccc2ccc(C(C)C)c(Cl)c2n1 + Cl (hydrogen chloride) | -26.7 |
| C#Cc1ccc2ccc(C(C)C)cc2n1 + O[N+](=O)[O-] (nitric acid) → C#Cc1nc2cc(C(C)C)ccc2cc1[N+](=O)[O-] + O (water) | -24.0 |
| C#Cc1ccc2ccc(C(C)C)cc2n1 + ClCl (chlorine) → C#Cc1ccc2ccc(C(C)CCl)cc2n1 + Cl (hydrogen chloride) | -28.4 |
| C#Cc1ccc2ccc(C(C)C)cc2n1 + ClCl (chlorine) → C#Cc1ccc2ccc(C(C)(C)Cl)cc2n1 + Cl (hydrogen chloride) | -31.3 |
| C#Cc1ccc2ccc(C(C)C)cc2n1 + [H][H] (hydrogen) → C=Cc1ccc2ccc(C(C)C)cc2n1 | -43.8 |
| C#Cc1ccc2ccc(C(C)C)cc2n1 + O[N+](=O)[O-] (nitric acid) → C#Cc1ccc2cc([N+](=O)[O-])c(C(C)C)cc2n1 + O (water) | -26.3 |
| C#Cc1ccc2ccc(C(C)C)cc2n1 + ClCl (chlorine) → C#Cc1cc(Cl)c2ccc(C(C)C)cc2n1 + Cl (hydrogen chloride) | -29.2 |
| C#Cc1ccc2ccc(C(C)C)cc2n1 + C (methane) → C#Cc1ccc2ccc(CC)cc2n1 + CC (ethane) | 3.9 |